**Computed proton affinities of c1cc(Cc2ccc3ncnnc3n2)c2nnccc2c1 (gas phase, 298.15 K, from a machine-learned potential, ±0.7 kcal/mol)**

ion formed: atom, proton affinity (kcal/mol)
c1cc(Cc2ccc3ncnnc3n2)c2[nH+]nccc2c1: N, 234.1
c1cc(Cc2ccc3ncnnc3[nH+]2)c2nnccc2c1: N, 231.6
c1cc(Cc2ccc3ncnnc3n2)c2n[nH+]ccc2c1: N, 228.1
c1cc(Cc2ccc3ncn[nH+]c3n2)c2nnccc2c1: N, 224.1
c1cc(Cc2ccc3nc[nH+]nc3n2)c2nnccc2c1: N, 222.1
c1cc(Cc2ccc3[nH+]cnnc3n2)c2nnccc2c1: N, 211.7